# Computed bonds broken and formed (isolated molecules, 298.15 K, bond dissociation enthalpies in kcal/mol, from a machine-learned potential, ±0.6 kcal/mol)

C=CCNS(=O)(=O)CC(=O)OC + ClCl -> Cl + C=CCNS(=O)(=O)C(Cl)C(=O)OC; broken H-C in C=CCNS(=O)(=O)CC(=O)OC 98.5, Cl-Cl in ClCl 57.8; formed H-Cl in Cl 103.0, C-Cl in C=CCNS(=O)(=O)C(Cl)C(=O)OC 75.1; ΔH 156.3 - 178.1 = -21.8 kcal/mol

CN(C)C=C(O)CC(C)(C)C + Br -> CC(C)(C)Br + CC(O)=CN(C)C; broken C-C in CN(C)C=C(O)CC(C)(C)C 74.4, Br-H in Br 87.2; formed C-Br in CC(C)(C)Br 71.1, C-H in CC(O)=CN(C)C 90.1; ΔH 161.6 - 161.2 = 0.4 kcal/mol